# Calculated conformers (isolated molecules, atoms numbered as in the SMILES, hydrogens last, ±0.1 kcal/mol)

## CCO[C@]1(NC(=O)[C@@H](F)Cl)OCC[C@@H]1OC(F)(F)F

conformer: shape | relative energy (kcal/mol)
1: C1-C2-O3-C4 176°; C2-O3-C4-N5 168°; O3-C4-N5-C6 179°; C4-N5-C6-O7 -3°; N5-C6-C8-F9 -22° | 0.00
2: C1-C2-O3-C4 -175°; C2-O3-C4-N5 74°; O3-C4-N5-C6 178°; C4-N5-C6-O7 5°; N5-C6-C8-F9 -20° | 1.06
3: C1-C2-O3-C4 -176°; C2-O3-C4-N5 75°; O3-C4-N5-C6 178°; C4-N5-C6-O7 3°; N5-C6-C8-F9 -20° | 1.26
4: C1-C2-O3-C4 105°; C2-O3-C4-N5 74°; O3-C4-N5-C6 178°; C4-N5-C6-O7 4°; N5-C6-C8-F9 -20° | 1.75
5: C1-C2-O3-C4 102°; C2-O3-C4-N5 77°; O3-C4-N5-C6 178°; C4-N5-C6-O7 3°; N5-C6-C8-F9 -22° | 1.83

## CCO[C@@]1(NC(=O)c2ccccc2)C[C@H](/C=N\[C@H]2CCCSC2)C1

1: C1-C2-O3-C4 -105°; C2-O3-C4-N5 70°; O3-C4-N5-C6 -87°; C4-N5-C6-O7 -5°; N5-C6-C8-C9 157°; N17 on C18 equatorial | 0.00
2: C1-C2-O3-C4 -171°; C2-O3-C4-N5 -57°; O3-C4-N5-C6 -66°; C4-N5-C6-O7 -5°; N5-C6-C8-C9 -155°; N17 on C18 equatorial | 0.33
3: C1-C2-O3-C4 -64°; C2-O3-C4-N5 -39°; O3-C4-N5-C6 -74°; C4-N5-C6-O7 -2°; N5-C6-C8-C9 158°; N17 on C18 equatorial | 2.49
4: C1-C2-O3-C4 -165°; C2-O3-C4-N5 74°; O3-C4-N5-C6 176°; C4-N5-C6-O7 9°; N5-C6-C8-C9 21°; N17 on C18 equatorial | 3.52
5: C1-C2-O3-C4 162°; C2-O3-C4-N5 -73°; O3-C4-N5-C6 -176°; C4-N5-C6-O7 -7°; N5-C6-C8-C9 -159° | 3.96